**Reaction thermochemistry (calculated, isolated molecules, 298.15 K, machine-learned potential, ±3 kJ/mol)**

| reaction | ΔH (kJ/mol) | Gibbs energy of reaction (kJ/mol) |
| --- | --- | --- |
| CCNC(=S)NBr + C (methane) -> CC (ethane) + CNC(=S)NBr | 20 | 15 |
| CCNC(=S)NBr + ClCl (chlorine) -> S=C(NBr)NCCCl + Cl (hydrogen chloride) | -120 | -117 |
| CCNC(=S)NBr + ClCl (chlorine) -> CC(Cl)NC(=S)NBr + Cl (hydrogen chloride) | -124 | -122 |
| N#CCNC(=O)c1cccc(CO)c1 + C (methane) -> CC#N (acetonitrile) + CNC(=O)c1cccc(CO)c1 | -5 | -13 |
| N#CCNC(=O)c1cccc(CO)c1 + ClCl (chlorine) -> N#CCNC(=O)c1cccc(CO)c1Cl + Cl (hydrogen chloride) | -110 | -107 |
| N#CCNC(=O)c1cccc(CO)c1 + O (water) -> NC(=O)CNC(=O)c1cccc(CO)c1 | -96 | -46 |
| N#CCNC(=O)c1cccc(CO)c1 + O (water) -> N#CCN + O=C(O)c1cccc(CO)c1 | 11 | 5 |
| N#CCNC(=O)c1cccc(CO)c1 + O[N+](=O)[O-] (nitric acid) -> N#CCNC(=O)c1ccc([N+](=O)[O-])c(CO)c1 + O (water) | -116 | -106 |
| N#CCNC(=O)c1cccc(CO)c1 + C (methane) -> Cc1cccc(CO)c1 + N#CCNC=O | 38 | 24 |
| N#CCNC(=O)c1cccc(CO)c1 + ClCl (chlorine) -> N#CC(Cl)NC(=O)c1cccc(CO)c1 + Cl (hydrogen chloride) | -106 | -103 |
| N#CCNC(=O)c1cccc(CO)c1 + ClCl (chlorine) -> N#CCNC(=O)c1cccc(C(O)Cl)c1 + Cl (hydrogen chloride) | -137 | -133 |
| NC1CCC(F)C1 + ClCl (chlorine) -> NC1(Cl)CCC(F)C1 + Cl (hydrogen chloride) | -154 | -149 |
| NC1CCC(F)C1 + ClCl (chlorine) -> NC1CCC(F)(Cl)C1 + Cl (hydrogen chloride) | -133 | -130 |
| COC(=O)C(C)COC(C)=O + ClCl (chlorine) -> COC(=O)C(C)(Cl)COC(C)=O + Cl (hydrogen chloride) | -115 | -113 |
| COC(=O)C(C)COC(C)=O + C (methane) -> CC (ethane) + COC(=O)CCOC(C)=O | 17 | 15 |
| COC(=O)C(C)COC(C)=O + ClCl (chlorine) -> COC(=O)C(C)C(Cl)OC(C)=O + Cl (hydrogen chloride) | -125 | -122 |
| COC(=O)C(C)COC(C)=O + O (water) -> CC(=O)O (acetic acid) + COC(=O)C(C)CO | 9 | 4 |
| COC(=O)C(C)COC(C)=O + O (water) -> CC(=O)OCC(C)C(=O)O + CO (methanol) | 23 | 16 |
| Nc1ccc(C2C(=O)NC2Cl)cc1 + O (water) -> Nc1ccc(C2C(=O)NC2O)cc1 + Cl (hydrogen chloride) | -1 | 3 |
| Nc1ccc(C2C(=O)NC2Cl)cc1 + O[N+](=O)[O-] (nitric acid) -> Nc1ccc(C2C(=O)NC2Cl)cc1[N+](=O)[O-] + O (water) | -132 | -125 |
| Nc1ccc(C2C(=O)NC2Cl)cc1 + O[N+](=O)[O-] (nitric acid) -> Nc1ccc(C2C(=O)NC2Cl)c([N+](=O)[O-])c1 + O (water) | -123 | -113 |
| Nc1ccc(C2C(=O)NC2Cl)cc1 + ClCl (chlorine) -> Nc1ccc(C2C(=O)NC2Cl)cc1Cl + Cl (hydrogen chloride) | -126 | -123 |
| Nc1ccc(C2C(=O)NC2Cl)cc1 + ClCl (chlorine) -> Nc1ccc(C2C(=O)NC2(Cl)Cl)cc1 + Cl (hydrogen chloride) | -113 | -109 |
| Nc1ccc(C2C(=O)NC2Cl)cc1 + ClCl (chlorine) -> Nc1ccc(C2C(=O)NC2Cl)c(Cl)c1 + Cl (hydrogen chloride) | -126 | -122 |
| Nc1ccc(C2C(=O)NC2Cl)cc1 + ClCl (chlorine) -> Nc1ccc(C2(Cl)C(=O)NC2Cl)cc1 + Cl (hydrogen chloride) | -112 | -108 |
| Nc1ccc(C2C(=O)NC2Cl)cc1 -> Nc1ccc(C2=CNC2=O)cc1 + Cl (hydrogen chloride) | 110 | 65 |
| Clc1cscc1Cl + ClCl (chlorine) -> Clc1csc(Cl)c1Cl + Cl (hydrogen chloride) | -101 | -101 |
| Clc1cscc1Cl + O[N+](=O)[O-] (nitric acid) -> O=[N+]([O-])c1scc(Cl)c1Cl + O (water) | -90 | -86 |
| CP(C)CC=Cc1ccco1 + O (water) -> CP(C)CC(O)Cc1ccco1 | -32 | 17 |
| CP(C)CC=Cc1ccco1 + Br (hydrogen bromide) -> CP(C)CCC(Br)c1ccco1 | -50 | -4 |
| CP(C)CC=Cc1ccco1 + Cl (hydrogen chloride) -> CP(C)CC(Cl)Cc1ccco1 | -48 | -1 |
| CP(C)CC=Cc1ccco1 + Cl (hydrogen chloride) -> CP(C)CCC(Cl)c1ccco1 | -40 | 7 |
| CP(C)CC=Cc1ccco1 + Br (hydrogen bromide) -> CP(C)CC(Br)Cc1ccco1 | -56 | -8 |
| CP(C)CC=Cc1ccco1 + ClCl (chlorine) -> CP(C)C(Cl)C=Cc1ccco1 + Cl (hydrogen chloride) | -119 | -117 |
| CP(C)CC=Cc1ccco1 + C (methane) -> CC=Cc1ccco1 + CP(C)C | 11 | 4 |
| CP(C)CC=Cc1ccco1 + BrBr (bromine) -> CP(C)CC(Br)C(Br)c1ccco1 | -94 | -44 |
| C#CN1CCC(F)C1 + ClCl (chlorine) -> C#CN1CCC(F)(Cl)C1 + Cl (hydrogen chloride) | -127 | -124 |
| C#CN1CCC(F)C1 + [H][H] (hydrogen) -> C=CN1CCC(F)C1 | -199 | -160 |
| C#CN1CCC(F)C1 + ClCl (chlorine) -> C#CN1CC(F)C(Cl)C1 + Cl (hydrogen chloride) | -117 | -114 |